Computed bond lengths and angles (isolated molecules, atoms numbered as in the SMILES, hydrogens last):

**Cc1ccc(CC(=O)/C=C(\O)S)cc1**

bond	length (Å)
C1-C2	1.502
C2:C3	1.391
C3:C4	1.393
C4:C5	1.390
C5-C6	1.509
C6-C7	1.512
C7=O8	1.243
C7-C9	1.436
C9=C10	1.365
C10-O11	1.318
C10-S12	1.747
C5:C13	1.396
C13:C14	1.387
C14:C2	1.397

angle	value (degrees)
C1-C2-C3	121.3
C1-C2-C14	120.6
C3-C2-C14	118.1
C2-C3-C4	121.0
C3-C4-C5	120.7
C4-C5-C6	121.4
C4-C5-C13	118.5
C6-C5-C13	120.0
C5-C6-C7	109.8
C6-C7-O8	119.7
C6-C7-C9	118.1
O8-C7-C9	122.2
C7-C9-C10	119.1
C9-C10-O11	123.1

**N#C/C(O)=C/C(=O)CBr**

bond	length (Å)
N1#C2	1.157
C2-C3	1.442
C3-O4	1.324
C3=C5	1.356
C5-C6	1.451
C6=O7	1.231
C6-C8	1.506
C8-Br9	1.939

angle	value (degrees)
N1-C2-C3	178.5
C2-C3-O4	114.2
C2-C3-C5	120.5
O4-C3-C5	125.3
C3-C5-C6	119.4
C5-C6-O7	122.1
C5-C6-C8	118.5
O7-C6-C8	119.4
C6-C8-Br9	109.5

**N#C/C(O)=C\C(=O)CBr**

bond	length (Å)
N1#C2	1.158
C2-C3	1.438
C3-O4	1.352
C3=C5	1.341
C5-C6	1.472
C6=O7	1.213
C6-C8	1.512
C8-Br9	1.941

angle	value (degrees)
N1-C2-C3	170.0
C2-C3-O4	114.8
C2-C3-C5	124.8
O4-C3-C5	120.3
C3-C5-C6	122.2
C5-C6-O7	123.4
C5-C6-C8	116.5
O7-C6-C8	120.1
C6-C8-Br9	110.0

**N#C/C(O)=C/C(=O)CO**

bond	length (Å)
N1#C2	1.157
C2-C3	1.442
C3-O4	1.324
C3=C5	1.356
C5-C6	1.449
C6=O7	1.234
C6-C8	1.506
C8-O9	1.394

angle	value (degrees)
N1-C2-C3	178.2
C2-C3-O4	114.2
C2-C3-C5	120.5
O4-C3-C5	125.3
C3-C5-C6	119.7
C5-C6-O7	122.2
C5-C6-C8	118.7
O7-C6-C8	119.1
C6-C8-O9	111.9

**N#C/C(O)=C\C(=O)CO**

bond	length (Å)
N1#C2	1.158
C2-C3	1.438
C3-O4	1.351
C3=C5	1.341
C5-C6	1.468
C6=O7	1.216
C6-C8	1.511
C8-O9	1.394

angle	value (degrees)
N1-C2-C3	170.4
C2-C3-O4	115.0
C2-C3-C5	124.6
O4-C3-C5	120.4
C3-C5-C6	122.8
C5-C6-O7	123.8
C5-C6-C8	116.3
O7-C6-C8	119.9
C6-C8-O9	111.4

**N#C/C(O)=C/C(=O)CS**

bond	length (Å)
N1#C2	1.157
C2-C3	1.442
C3-O4	1.325
C3=C5	1.355
C5-C6	1.454
C6=O7	1.233
C6-C8	1.504
C8-S9	1.815

angle	value (degrees)
N1-C2-C3	178.7
C2-C3-O4	114.2
C2-C3-C5	120.5
O4-C3-C5	125.2
C3-C5-C6	119.6
C5-C6-O7	121.7
C5-C6-C8	118.4
O7-C6-C8	119.9
C6-C8-S9	110.1